## Bonds broken and formed, calculated (gas phase, 298.15 K, bond dissociation enthalpies in kcal/mol, ±0.6 kcal/mol)

CC(C)(C)C1CCN(Cc2ccccc2)C1 + hydrogen chloride (Cl) → CC(C)(C)Cl + c1ccc(CN2CCCC2)cc1; broken C-C in CC(C)(C)C1CCN(Cc2ccccc2)C1 83.9, Cl-H in hydrogen chloride (Cl) 103.0; formed C-Cl in CC(C)(C)Cl 85.4, C-H in c1ccc(CN2CCCC2)cc1 97.6; ΔH 186.9 - 183.0 = 3.9 kcal/mol

NCC1CCCCS1 + water (O) → NCO + C1CCSCC1; broken C-C in NCC1CCCCS1 76.4, O-H in water (O) 118.6; formed C-O in NCO 92.4, C-H in C1CCSCC1 93.3; ΔH 195.0 - 185.7 = 9.3 kcal/mol